Enthalpies of isomers (computed, gas phase, 298.15 K)

C16H23N3O2 (±0.3 kcal/mol):

isomer: relative enthalpy (kcal/mol)
CO[C@H]1CCCC[C@H]2[C@@H](C1)C[C@@H]2C(=O)Nc1cnccn1: 0.0
CO[C@H]1CCCC[C@H]2[C@H](C1)C[C@@H]2C(=O)Nc1cnccn1: 0.4
CO[C@H]1CCCC[C@H]2[C@@H](C1)C[C@H]2C(=O)Nc1cnccn1: 0.7
CO[C@H]1CCCC[C@H]2[C@H](C1)C[C@H]2C(=O)Nc1cnccn1: 1.1

C5H13O4P (±0.5 kcal/mol):

CO[P@](=O)(O)OCC(C)C: 0.0
CCCOP(=O)(OC)OC: 13.7
COP(=O)(CCCO)OC: 28.7
COCCO[P@](C)(=O)OC: 35.6
COCCP(=O)(OC)OC: 41.4

C17H28F3NOS (±0.3 kcal/mol):

FC(F)(F)O[C@H]1SCN[C@@H]1CCC[C@@]12CCCC[C@@H]1CCCC2: 0.0
FC(F)(F)O[C@H]1SCN[C@H]1CCC[C@@]12CCCC[C@H]1CCCC2: 0.0
FC(F)(F)O[C@H]1SCN[C@H]1CCC[C@@]12CCCC[C@@H]1CCCC2: 0.9
FC(F)(F)O[C@H]1SCN[C@@H]1CCC[C@@]12CCCC[C@H]1CCCC2: 4.7

C14H18O2S (±0.7 kcal/mol):

O=S(=O)(c1ccccc1)[C@H]1CCC[C@H]2CC[C@H]21: 0.0
C#C[C@H]1C[C@H]2C[C@H](S(C)(=O)=O)CC[C@@]2(C#C)C1: 56.7

C8H6N2O2 (±0.2 kcal/mol):

CC#C[C@H]1C(=O)NC(=O)[C@@H]1C#N: 0.0
CC#C[C@H]1C(=O)NC(=O)[C@H]1C#N: 0.8

C12H15NO3 (±0.7 kcal/mol):

CC(=O)OCNC(=O)Cc1ccc(C)cc1: 0.0
COC(=O)CNC(=O)Cc1ccc(C)cc1: 6.2
COC(=O)CC(=O)NCCc1ccccc1: 7.2
COC(=O)CNC(=O)CCc1ccccc1: 9.1
COc1ccc(CNC(=O)C[C@H]2CO2)cc1: 51.7

C9H11FOS (±0.2 kcal/mol):

C[S@](=O)[C@H](F)Cc1ccccc1: 0.0
C[S@](=O)[C@@H](F)Cc1ccccc1: 0.1

C11H11NO2 (±0.2 kcal/mol):

C=C(/C=C/CC(=O)O)c1ccncc1: 0.0
C=C(/C=C\CC(=O)O)c1ccncc1: 1.9